# Conformers of Fc1ccc(C/N=C/[SiH3])cc1 (computed, isolated molecules, atoms numbered as in the SMILES, hydrogens last, from a machine-learned potential, ±0.4 kJ/mol)

conformer: shape | energy above the lowest (kJ/mol)
1: C4-C5-C6-N7 -53°; C5-C6-N7-C8 -125° | 0.0
2: C4-C5-C6-N7 -64°; C5-C6-N7-C8 -121° | 0.1
3: C4-C5-C6-N7 145°; C5-C6-N7-C8 -125° | 0.2